Electron affinities of radicals (computed, gas phase, 298.15 K, machine-learned potential, ±0.5 kcal/mol)

radical             anion                electron affinity (kcal/mol)
[CH2]C(=O)SCC(F)F   [CH2-]C(=O)SCC(F)F   57.6
[CH2]C(=O)SCC1CCC1  [CH2-]C(=O)SCC1CCC1  50.2